Computed deprotonation enthalpy by substituent (gas phase, 298.15 K, machine-learned potential, ±3 kJ/mol):

| substituent | molecule | product | deprotonation enthalpy (kJ/mol) |
| --- | --- | --- | --- |
| carboxy | CN(C)C(NC(=O)c1ccccc1)C(=O)O | CN(C)C([N-]C(=O)c1ccccc1)C(=O)O | 1398.5 |
| methylsulfonyl | CN(C)C(NC(=O)c1ccccc1)S(C)(=O)=O | CN(C)C([N-]C(=O)c1ccccc1)S(C)(=O)=O | 1401.1 |
| cyano | CN(C)C(C#N)NC(=O)c1ccccc1 | CN(C)C(C#N)[N-]C(=O)c1ccccc1 | 1409.9 |
| trifluoromethyl | CN(C)C(NC(=O)c1ccccc1)C(F)(F)F | CN(C)C([N-]C(=O)c1ccccc1)C(F)(F)F | 1423.8 |
| acetamido | CC(=O)NC(NC(=O)c1ccccc1)N(C)C | CC(=O)NC([N-]C(=O)c1ccccc1)N(C)C | 1424.2 |
| mercapto | CN(C)C(S)NC(=O)c1ccccc1 | CN(C)C(S)[N-]C(=O)c1ccccc1 | 1424.9 |
| acetoxy | CC(=O)OC(NC(=O)c1ccccc1)N(C)C | CC(=O)OC([N-]C(=O)c1ccccc1)N(C)C | 1427.2 |
| hydroxymethyl | CN(C)C(CO)NC(=O)c1ccccc1 | CN(C)C(CO)[N-]C(=O)c1ccccc1 | 1431.6 |
| fluoro | CN(C)C(F)NC(=O)c1ccccc1 | CN(C)C(F)[N-]C(=O)c1ccccc1 | 1432.9 |
| carbamoyl | CN(C)C(NC(=O)c1ccccc1)C(N)=O | CN(C)C([N-]C(=O)c1ccccc1)C(N)=O | 1434.4 |
| hydroxy | CN(C)C(O)NC(=O)c1ccccc1 | CN(C)C(O)[N-]C(=O)c1ccccc1 | 1438.6 |
| methylthio | CSC(NC(=O)c1ccccc1)N(C)C | CSC([N-]C(=O)c1ccccc1)N(C)C | 1441.8 |
| formyl | CN(C)C(C=O)NC(=O)c1ccccc1 | CN(C)C(C=O)[N-]C(=O)c1ccccc1 | 1441.9 |
| aminomethyl | CN(C)C(CN)NC(=O)c1ccccc1 | CN(C)C(CN)[N-]C(=O)c1ccccc1 | 1451.6 |
| acetyl | CC(=O)C(NC(=O)c1ccccc1)N(C)C | CC(=O)C([N-]C(=O)c1ccccc1)N(C)C | 1453.1 |
| tert-butyl | CN(C)C(NC(=O)c1ccccc1)C(C)(C)C | CN(C)C([N-]C(=O)c1ccccc1)C(C)(C)C | 1453.9 |
| isopropyl | CC(C)C(NC(=O)c1ccccc1)N(C)C | CC(C)C([N-]C(=O)c1ccccc1)N(C)C | 1459.0 |
| ethyl | CCC(NC(=O)c1ccccc1)N(C)C | CCC([N-]C(=O)c1ccccc1)N(C)C | 1461.1 |
| methyl | CC(NC(=O)c1ccccc1)N(C)C | CC([N-]C(=O)c1ccccc1)N(C)C | 1462.1 |
| H | CN(C)CNC(=O)c1ccccc1 | CN(C)C[N-]C(=O)c1ccccc1 | 1466.8 |